# Heats of reaction (calculated, isolated molecules, 298.15 K, ±0.4 kcal/mol)

reaction,type,heat of reaction (kcal/mol),Gibbs energy of reaction (kcal/mol)
CC#CF + C ⇌ C#CF + CC,exchange of groups with methane,6.5,6.5
CC#CF + ClCl ⇌ FC#CCCl + Cl,chlorination of a saturated carbon,-23.6,-24.0